Calculated positions (Å) and forces (eV/Å, ±0.009), distorted molecules. Atoms in the order of the SMILES, hydrogens last

# Cc1ccc([C@H]2C(=O)NC(=O)[C@@H]2C=O)cc1

Energy above the relaxed shape: 0.433 eV

27
positions, forces
C 0.689 -2.635 3.392 0.990 0.005 0.753
C 0.623 -1.696 2.259 -0.888 0.122 -0.950
C 0.450 -2.172 0.960 0.047 -0.677 -0.166
C 0.350 -1.313 -0.127 0.277 -1.399 -1.337
C 0.450 0.044 0.014 -0.373 1.320 0.819
C 0.244 1.029 -1.122 1.630 -1.100 1.154
C 0.797 0.533 -2.424 -1.194 0.136 -0.490
O 1.828 -0.020 -2.659 0.377 -0.063 -0.136
N -0.200 0.833 -3.369 2.566 -1.314 -2.621
C -1.338 1.371 -2.908 2.031 -0.690 2.651
O -2.246 1.706 -3.553 -3.229 1.224 -1.857
C -1.154 1.409 -1.368 -1.428 0.945 -1.018
C -1.534 2.792 -0.876 -1.862 -0.109 -0.330
O -0.838 3.463 -0.178 0.763 0.469 0.446
C 0.571 0.544 1.313 -0.005 -0.980 0.516
C 0.629 -0.323 2.419 0.485 0.835 0.046
H 0.061 -3.498 3.269 -0.341 -0.307 -0.114
H 1.720 -2.986 3.477 -0.043 -0.176 0.100
H 0.461 -2.151 4.339 -0.145 0.024 -0.008
H 0.403 -3.258 0.794 0.007 0.557 0.035
H 0.284 -1.739 -1.148 -0.089 0.181 0.765
H 0.809 1.913 -0.884 0.330 0.553 0.183
H -0.018 0.635 -4.386 -0.468 0.389 1.581
H -1.860 0.683 -0.990 -0.337 -0.143 0.301
H -2.568 3.176 -1.178 1.017 -0.568 0.090
H 0.597 1.591 1.491 0.041 0.762 0.006
H 0.758 0.081 3.429 -0.160 0.008 -0.420

# CC(=O)CNC(=O)Nc1ccccc1

Energy above the relaxed shape: 0.147 eV

26
positions, forces
C 2.249 4.403 1.814 -0.043 0.028 -0.003
C 1.191 3.345 1.684 -0.106 0.048 0.031
O 0.273 3.237 2.469 0.045 0.011 -0.030
C 1.323 2.408 0.505 -2.841 1.828 -0.354
N 0.178 1.546 0.440 -0.112 -0.030 0.004
C 0.302 0.339 -0.205 0.045 0.006 0.000
O 1.285 0.056 -0.866 -0.030 0.019 0.009
N -0.795 -0.474 -0.043 0.037 0.014 -0.006
C -1.023 -1.739 -0.603 -0.026 -0.048 -0.010
C -2.268 -2.324 -0.354 0.038 0.007 -0.012
C -2.574 -3.576 -0.863 0.002 -0.020 -0.018
C -1.641 -4.267 -1.631 -0.019 0.020 0.018
C -0.405 -3.683 -1.875 -0.010 -0.027 -0.001
C -0.082 -2.428 -1.370 0.009 0.028 0.007
H 2.133 4.927 2.757 0.007 -0.011 -0.005
H 2.152 5.111 0.989 0.007 -0.022 0.019
H 3.241 3.960 1.747 0.034 -0.010 -0.007
H 1.439 3.000 -0.406 -0.075 0.059 -0.012
H 2.174 1.881 0.605 3.078 -1.927 0.360
H -0.441 1.634 1.232 -0.011 0.005 -0.011
H -1.576 -0.078 0.448 -0.026 0.008 0.008
H -2.998 -1.792 0.243 -0.014 0.009 0.012
H -3.543 -4.010 -0.661 0.010 0.002 0.000
H -1.876 -5.243 -2.029 0.005 0.000 -0.004
H 0.329 -4.208 -2.471 0.004 0.007 0.004
H 0.877 -1.979 -1.566 -0.007 -0.006 0.000